Heats of reaction (calculated, isolated molecules, 298.15 K, ±4 kJ/mol)

reaction: type, reaction enthalpy (kJ/mol), ΔG (kJ/mol)
N#Cc1cccc(C(=O)OCC(F)(F)F)c1 + O = NC(=O)c1cccc(C(=O)OCC(F)(F)F)c1: addition of water to the C≡N bond, -79, -31
N#Cc1cccc(C(=O)OCC(F)(F)F)c1 + O[N+](=O)[O-] = N#Cc1cccc(C(=O)OCC(F)(F)F)c1[N+](=O)[O-] + O: nitration of the aromatic ring with nitric acid, -73, -65
N#Cc1cccc(C(=O)OCC(N)=O)c1 + C = CC(N)=O + COC(=O)c1cccc(C#N)c1: exchange of groups with methane, 10, -9
N#Cc1cccc(C(=O)OCC(N)=O)c1 + ClCl = N#Cc1ccc(Cl)c(C(=O)OCC(N)=O)c1 + Cl: chlorination of the aromatic ring, -103, -103
N#Cc1cccc(C(=O)OCC2CC2)c1 + C = C#N + Cc1cccc(C(=O)OCC2CC2)c1: exchange of groups with methane, 34, 29
N#Cc1cccc(C(=O)OCC2CC2)c1 + O[N+](=O)[O-] = N#Cc1cc(C(=O)OCC2CC2)ccc1[N+](=O)[O-] + O: nitration of the aromatic ring with nitric acid, -95, -88